Calculated positions (nm) and forces (kJ/mol/nm, ±9), distorted molecules. Atoms in the order of the SMILES, hydrogens last

# C=C(CO/C=C/C(=O)O)C(C)=O

Energy above the relaxed shape: 34.3 kJ/mol

{"atoms": ["C", "C", "C", "O", "C", "C", "C", "O", "O", "C", "C", "O", "H", "H", "H", "H", "H", "H", "H", "H", "H", "H"],
 "positions": [[0.0647, -0.18, -0.1561], [0.0088, -0.1515, -0.0346], [-0.0049, -0.0127, 0.0159], [0.0417, 0.0766, -0.0821], [0.0334, 0.2069, -0.0533], [-0.0149, 0.2587, 0.0548], [-0.0188, 0.4082, 0.078], [-0.0643, 0.465, 0.1756], [0.0396, 0.4776, -0.0254], [-0.0422, -0.2601, 0.0597], [-0.0316, -0.4013, 0.0228], [-0.089, -0.2221, 0.1629], [0.1036, -0.1077, -0.2194], [0.0748, -0.2858, -0.1821], [0.0452, -0.0021, 0.109], [-0.109, 0.0117, 0.033], [0.0773, 0.2689, -0.13], [-0.0556, 0.2012, 0.1368], [0.0282, 0.5696, -0.0015], [-0.0835, -0.4191, -0.0732], [0.0726, -0.4259, 0.0076], [-0.0751, -0.4596, 0.103]],
 "forces": [[-1065.0, -1648.0, 2508.0], [637.0, -1077.0, -1444.0], [-971.0, -75.0, -628.0], [624.0, 75.0, -453.0], [1192.0, -804.0, -2021.0], [-1349.0, 2431.0, 2982.0], [225.0, -372.0, -34.0], [377.0, -749.0, -1015.0], [-421.0, -645.0, 520.0], [780.0, 1777.0, -1586.0], [-301.0, -730.0, -710.0], [-761.0, 226.0, 1659.0], [477.0, 1142.0, -949.0], [-27.0, 492.0, -147.0], [637.0, 240.0, 818.0], [-396.0, -186.0, 258.0], [-97.0, -96.0, -156.0], [-4.0, 60.0, -85.0], [29.0, 421.0, 54.0], [164.0, -38.0, 483.0], [230.0, -238.0, 22.0], [18.0, -206.0, -75.0]]}

# CP(C)[C@H]1O[C@H]1S(C)(=O)=O

Energy above the relaxed shape: 161.8 kJ/mol

{"atoms": ["C", "P", "C", "C", "O", "C", "S", "C", "O", "O", "H", "H", "H", "H", "H", "H", "H", "H", "H", "H", "H"],
 "positions": [[-0.0561, -0.0059, -0.2664], [-0.0487, -0.0588, -0.093], [0.0717, -0.1955, -0.1172], [0.0717, 0.0712, -0.0435], [0.0128, 0.1996, 0.0209], [0.0884, 0.1092, 0.095], [0.0171, 0.0224, 0.2301], [-0.1562, 0.0584, 0.2195], [0.0374, -0.1245, 0.2061], [0.0615, 0.0731, 0.3451], [-0.1093, -0.083, -0.3274], [0.049, 0.0187, -0.3202], [-0.1164, 0.095, -0.2823], [0.105, -0.2188, -0.0187], [0.1697, -0.1523, -0.1682], [0.0334, -0.2686, -0.1709], [0.1493, 0.1072, -0.1086], [0.1781, 0.1537, 0.1284], [-0.1936, 0.0217, 0.1335], [-0.1685, 0.1653, 0.2262], [-0.1957, 0.0092, 0.3087]],
 "forces": [[179.0, 2305.0, -2636.0], [387.0, 308.0, -585.0], [3780.0, 5077.0, 1438.0], [-775.0, 1082.0, 548.0], [-574.0, -1200.0, -702.0], [425.0, 495.0, 9.0], [-3553.0, -6846.0, -6618.0], [1506.0, 767.0, 2682.0], [-381.0, 3105.0, 125.0], [3211.0, 3564.0, 7202.0], [456.0, 551.0, 404.0], [-2087.0, -824.0, 1340.0], [991.0, -1998.0, 545.0], [10.0, -838.0, 654.0], [-1935.0, -858.0, 598.0], [-1672.0, -3441.0, -2212.0], [278.0, -412.0, -374.0], [1196.0, 71.0, 404.0], [-1346.0, -1234.0, -2665.0], [-37.0, 279.0, 50.0], [-60.0, 48.0, -207.0]]}